Reaction energies (calculated, gas phase, 298.15 K, ±0.6 kcal/mol)

reaction,type,ΔH (kcal/mol),Gibbs energy of reaction (kcal/mol)
COCCc1cccc(C2CC2)c1 + [H][H] = COCCc1cccc(C(C)C)c1,opening of the three-membered ring with hydrogen,-37.0,-29.4
CC(=O)OCC=CCc1ccccc1 + BrBr = CC(=O)OCC(Br)C(Br)Cc1ccccc1,addition of bromine to the C=C bond,-29.7,-16.9
C[SiH2]Oc1ccccc1 + ClCl = C[SiH2]Oc1ccccc1Cl + Cl,chlorination of the aromatic ring,-28.1,-27.3
C=CC(=O)CC(=O)SC + ClCl = C=CC(=O)CC(=O)SCCl + Cl,chlorination of a saturated carbon,-24.7,-23.9
CN(C)C(O)C(=O)OCCO = C=COC(=O)C(O)N(C)C + O,loss of water,9.1,-2.7
CC(C)(C)c1cccc([N+](=O)[O-])c1 + C = CC(C)C + Cc1cccc([N+](=O)[O-])c1,exchange of groups with methane,3.4,0.4
CC(C)C1CCCC1 + ClCl = CC(C)C1CCCC1Cl + Cl,chlorination of a saturated carbon,-32.8,-31.6
CC(=Cc1ccco1)c1ccc(C#N)cc1 + O[N+](=O)[O-] = CC(=Cc1ccco1)c1ccc(C#N)cc1[N+](=O)[O-] + O,nitration of the aromatic ring with nitric acid,-25.4,-23.8
OCC(O)Cc1cccs1 + C = CC(O)CO + Cc1cccs1,exchange of groups with methane,4.0,1.1